# Computed bond lengths and angles (isolated molecules, atoms numbered as in the SMILES, hydrogens last)

## C=C(C)CC(=O)/C=C/CCl

bond: length (Å)
C1=C2: 1.334
C2-C3: 1.499
C2-C4: 1.509
C4-C5: 1.517
C5=O6: 1.215
C5-C7: 1.488
C7=C8: 1.333
C8-C9: 1.489
C9-Cl10: 1.779

angle: value (degrees)
C1-C2-C3: 122.9
C1-C2-C4: 121.5
C3-C2-C4: 115.7
C2-C4-C5: 109.6
C4-C5-O6: 121.8
C4-C5-C7: 115.8
O6-C5-C7: 122.4
C5-C7-C8: 120.4
C7-C8-C9: 126.9
C8-C9-Cl10: 114.3

## C=C(C)CC(=O)/C=C\S(C)(=O)=O

bond: length (Å)
C1=C2: 1.333
C2-C3: 1.498
C2-C4: 1.501
C4-C5: 1.509
C5=O6: 1.210
C5-C7: 1.507
C7=C8: 1.331
C8-S9: 1.766
S9-C10: 1.762
S9=O11: 1.431
S9=O12: 1.436

angle: value (degrees)
C1-C2-C3: 123.0
C1-C2-C4: 120.9
C3-C2-C4: 116.1
C2-C4-C5: 113.7
C4-C5-O6: 124.5
C4-C5-C7: 116.0
O6-C5-C7: 119.4
C5-C7-C8: 124.8
C7-C8-S9: 121.6
C8-S9-C10: 103.9
C8-S9-O11: 106.9
C8-S9-O12: 107.7
C10-S9-O11: 108.9
C10-S9-O12: 107.8

## C=C(C)CC(=O)/C=C/c1ccc(C)cc1

bond: length (Å)
C1=C2: 1.335
C2-C3: 1.499
C2-C4: 1.507
C4-C5: 1.520
C5=O6: 1.216
C5-C7: 1.481
C7=C8: 1.342
C8-C9: 1.460
C9:C10: 1.401
C10:C11: 1.384
C11:C12: 1.399
C12-C13: 1.502
C12:C14: 1.392
C14:C15: 1.390
C15:C9: 1.396

angle: value (degrees)
C1-C2-C3: 122.6
C1-C2-C4: 121.7
C3-C2-C4: 115.7
C2-C4-C5: 111.2
C4-C5-O6: 121.5
C4-C5-C7: 115.8
O6-C5-C7: 122.7
C5-C7-C8: 120.6
C7-C8-C9: 126.9
C8-C9-C10: 123.0
C8-C9-C15: 118.9
C10-C9-C15: 118.0
C9-C10-C11: 120.7
C10-C11-C12: 121.2

## C=C(C)CC(=O)/C=C/c1ccc(OC)cc1

bond: length (Å)
C1=C2: 1.335
C2-C3: 1.499
C2-C4: 1.506
C4-C5: 1.520
C5=O6: 1.216
C5-C7: 1.480
C7=C8: 1.343
C8-C9: 1.457
C9:C10: 1.393
C10:C11: 1.393
C11:C12: 1.391
C12-O13: 1.355
O13-C14: 1.416
C12:C15: 1.400
C15:C16: 1.378
C16:C9: 1.405

angle: value (degrees)
C1-C2-C3: 122.6
C1-C2-C4: 121.7
C3-C2-C4: 115.7
C2-C4-C5: 111.6
C4-C5-O6: 121.4
C4-C5-C7: 115.9
O6-C5-C7: 122.7
C5-C7-C8: 120.5
C7-C8-C9: 127.2
C8-C9-C10: 119.0
C8-C9-C16: 123.2
C10-C9-C16: 117.8
C9-C10-C11: 121.9
C10-C11-C12: 119.2

## C=C(C)CC(=O)/C=C/c1ccncc1

bond: length (Å)
C1=C2: 1.334
C2-C3: 1.499
C2-C4: 1.507
C4-C5: 1.517
C5=O6: 1.215
C5-C7: 1.486
C7=C8: 1.340
C8-C9: 1.463
C9:C10: 1.397
C10:C11: 1.386
C11:N12: 1.338
N12:C13: 1.333
C13:C14: 1.390
C14:C9: 1.394

angle: value (degrees)
C1-C2-C3: 122.7
C1-C2-C4: 121.6
C3-C2-C4: 115.7
C2-C4-C5: 111.2
C4-C5-O6: 121.9
C4-C5-C7: 115.9
O6-C5-C7: 122.2
C5-C7-C8: 120.5
C7-C8-C9: 126.2
C8-C9-C10: 123.6
C8-C9-C14: 119.4
C10-C9-C14: 117.0
C9-C10-C11: 119.2
C10-C11-N12: 124.1

## C=C(C)CC(=O)/C=C\c1ccncc1

bond: length (Å)
C1=C2: 1.335
C2-C3: 1.498
C2-C4: 1.512
C4-C5: 1.517
C5=O6: 1.214
C5-C7: 1.494
C7=C8: 1.340
C8-C9: 1.470
C9:C10: 1.395
C10:C11: 1.389
C11:N12: 1.335
N12:C13: 1.336
C13:C14: 1.388
C14:C9: 1.395

angle: value (degrees)
C1-C2-C3: 123.1
C1-C2-C4: 120.7
C3-C2-C4: 116.2
C2-C4-C5: 107.7
C4-C5-O6: 121.5
C4-C5-C7: 118.5
O6-C5-C7: 119.6
C5-C7-C8: 126.8
C7-C8-C9: 126.4
C8-C9-C10: 122.4
C8-C9-C14: 120.4
C10-C9-C14: 117.2
C9-C10-C11: 119.1
C10-C11-N12: 123.9